# Enthalpies of isomers, calculated (isolated molecules, 298.15 K)

## C10H18N3O2P (±0.7 kcal/mol)

{"isomer": "COC(=O)c1ncn([P@@](C)CC(C)(C)C)n1", "enthalpy_above_the_lowest_of_these_kcal_per_mol": 0.0}
{"isomer": "COc1cc([P@@](C)CCN)c(NC(C)=O)[nH]1", "enthalpy_above_the_lowest_of_these_kcal_per_mol": 8.5}
{"isomer": "COC(=O)[C@@H](CCP(C)C)Nc1ccn[nH]1", "enthalpy_above_the_lowest_of_these_kcal_per_mol": 17.3}

## C10H9N5OS (±0.7 kcal/mol)

{"isomer": "O=C(Nc1ccnnc1)[C@@H]1CNc2cnsc21", "enthalpy_above_the_lowest_of_these_kcal_per_mol": 0.0}
{"isomer": "c1cnc(OC[C@@H]2CSc3ncncc32)nn1", "enthalpy_above_the_lowest_of_these_kcal_per_mol": 0.3}
{"isomer": "Oc1cccnc1/C=N/[C@@H]1Cc2nn[nH]c2S1", "enthalpy_above_the_lowest_of_these_kcal_per_mol": 5.1}
{"isomer": "O=C(Nc1cc2cnncc2nn1)[C@@H]1CCS1", "enthalpy_above_the_lowest_of_these_kcal_per_mol": 17.5}
{"isomer": "C=Cc1ccc(SCC(=O)c2cn[nH]n2)nn1", "enthalpy_above_the_lowest_of_these_kcal_per_mol": 26.6}

## C5H2FNS (±0.4 kcal/mol)

{"isomer": "N#Cc1cscc1F", "enthalpy_above_the_lowest_of_these_kcal_per_mol": 0.0}
{"isomer": "N#Cc1ccc(F)s1", "enthalpy_above_the_lowest_of_these_kcal_per_mol": 3.3}
{"isomer": "C#Cc1nc(F)cs1", "enthalpy_above_the_lowest_of_these_kcal_per_mol": 30.3}
{"isomer": "C#Cc1csc(F)n1", "enthalpy_above_the_lowest_of_these_kcal_per_mol": 31.1}

## C5H8N2O3 (±0.2 kcal/mol)

{"isomer": "NC(=O)/C=N/C(=O)CCO", "enthalpy_above_the_lowest_of_these_kcal_per_mol": 0.0}
{"isomer": "NC(=O)/C=N\\C(=O)CCO", "enthalpy_above_the_lowest_of_these_kcal_per_mol": 2.3}

## C15H22ClN3O (±0.3 kcal/mol)

{"isomer": "C#C[C@@]12CCN(C#N)[C@]1(N(C)C(C)(C)C)OC[C@]2(C)Cl", "enthalpy_above_the_lowest_of_these_kcal_per_mol": 0.0}
{"isomer": "C#C[C@@]12CCN(C#N)[C@]1(N(C)C(C)(C)C)OC[C@@]2(C)Cl", "enthalpy_above_the_lowest_of_these_kcal_per_mol": 0.9}
{"isomer": "C#C[C@@]12CCN(C#N)[C@@]1(N(C)C(C)(C)C)OC[C@]2(C)Cl", "enthalpy_above_the_lowest_of_these_kcal_per_mol": 27.4}
{"isomer": "C#C[C@@]12CCN(C#N)[C@@]1(N(C)C(C)(C)C)OC[C@@]2(C)Cl", "enthalpy_above_the_lowest_of_these_kcal_per_mol": 28.5}

## C3H7NO3S2 (±0.19 kcal/mol)

{"isomer": "C[S@@](=O)[C@H](NS)C(=O)O", "enthalpy_above_the_lowest_of_these_kcal_per_mol": 0.0}
{"isomer": "C[S@@](=O)[C@@H](NS)C(=O)O", "enthalpy_above_the_lowest_of_these_kcal_per_mol": 3.0}